Geometry and vibrations, computed (gas phase, Å, at the energy minimum):

O=C(Nc1cccnc1)n1cnc2ncccc21, C12H9N5O

27
O=C(Nc1cccnc1)n1cnc2ncccc21
N -0.73 -0.22 0.14
C 1.97 -0.06 -0.93
H 0.08 -0.32 0.73
H 0.50 -1.62 -3.35
C -3.19 0.11 0.18
C -4.17 0.29 2.36
N 4.30 -0.29 -1.51
H -5.28 0.41 0.53
C 1.23 -1.18 -2.69
C -1.96 -0.06 0.81
N 2.52 -1.21 -2.84
N 0.81 -0.51 -1.55
H 1.48 1.17 0.81
C -1.92 -0.04 2.21
C 4.56 0.43 -0.42
O -1.43 -0.59 -2.01
C -0.56 -0.44 -1.19
H 5.61 0.62 -0.22
H -5.03 0.43 3.00
C 3.59 0.96 0.43
N -2.99 0.13 2.98
C 3.02 -0.52 -1.75
C -4.31 0.28 0.98
H -3.26 0.09 -0.90
H -0.98 -0.17 2.72
H 3.89 1.56 1.27
C 2.24 0.73 0.18

Harmonic vibrations (cm^-1): 25, 38, 53, 82, 122, 180, 229, 248, 264, 300, 350, 396, 412, 432, 510, 527, 545, 571, 586, 612, 629, 654, 680, 719, 754, 793, 796, 807, 820, 844, 892, 904, 914, 919, 945, 964, 988, 1006, 1038, 1057, 1065, 1086, 1141, 1153, 1179, 1203, 1216, 1247, 1260, 1313, 1317, 1333, 1359, 1368, 1392, 1435, 1452, 1514, 1520, 1548, 1577, 1616, 1635, 1642, 1649, 1790, 3133, 3183, 3186, 3194, 3209, 3216, 3252, 3269, 3623
Zero-point energy: 5.510 eV
Entropy at 298.15 K (vibrations below 60 cm^-1 counted as 60): 486.9 J/(mol K)
Rotational constants (GHz): 1.064, 0.227, 0.190

C[P@@](CC(C)(C)C)[C@@H]1CCCN1, C10H22NP

34
C[P@@](CC(C)(C)C)[C@@H]1CCCN1
H 0.57 0.76 -1.06
C 1.57 -3.75 0.37
H 2.07 -3.72 -1.77
H -0.17 -3.06 1.15
H -2.37 3.41 0.59
H -0.02 -1.74 -1.59
H 0.37 -4.02 -1.41
C 0.07 0.05 2.52
H -1.46 1.28 -2.35
H -0.57 0.84 2.91
C 0.14 1.11 -0.12
C 1.25 -3.45 -1.11
C -1.95 1.58 -1.42
H 1.70 -1.37 -1.67
H 0.47 3.82 -0.40
C -0.24 3.36 -1.09
H 1.88 -1.07 0.64
C 0.93 -1.53 0.38
H 0.30 3.06 -1.99
C 0.94 -1.94 -1.12
H 1.33 -4.76 0.67
H 1.11 0.38 2.55
H -0.04 -0.83 3.16
N 0.81 -2.77 1.15
C -0.93 2.16 -0.44
H -2.19 1.80 1.29
H -2.45 0.71 -1.00
H -0.94 3.02 1.55
C -1.65 2.62 0.82
H -0.97 4.12 -1.37
H 0.95 1.58 0.45
H 2.63 -3.58 0.56
P -0.45 -0.38 0.81
H -2.71 2.33 -1.67

Harmonic vibrations (cm^-1): 31, 48, 62, 73, 117, 166, 176, 197, 225, 235, 248, 284, 290, 308, 324, 341, 365, 401, 406, 462, 570, 618, 698, 736, 776, 785, 802, 821, 872, 891, 920, 922, 941, 944, 951, 956, 962, 971, 1007, 1027, 1042, 1049, 1090, 1114, 1147, 1168, 1207, 1223, 1252, 1284, 1294, 1301, 1305, 1315, 1324, 1328, 1339, 1360, 1399, 1401, 1425, 1452, 1466, 1471, 1473, 1486, 1492, 1492, 1494, 1503, 1511, 1514, 1516, 1524, 3004, 3006, 3018, 3020, 3025, 3028, 3039, 3044, 3060, 3065, 3091, 3094, 3096, 3097, 3100, 3102, 3107, 3110, 3116, 3118, 3137, 3458
Zero-point energy: 8.408 eV
Entropy at 298.15 K (vibrations below 60 cm^-1 counted as 60): 508.5 J/(mol K)
Rotational constants (GHz): 1.548, 0.424, 0.370

CC(=O)c1nnc(C(F)(F)F)nc1Br, C6H3BrF3N3O

17
CC(=O)c1nnc(C(F)(F)F)nc1Br
H 1.13 1.61 -2.60
C -1.38 -0.13 1.19
F -2.08 0.14 3.41
Br 1.76 -2.51 0.79
H 2.77 0.96 -2.93
C 2.00 1.11 -2.18
N -0.51 -1.13 1.37
C 1.60 -0.22 -1.62
H 2.37 1.76 -1.38
O 2.03 -1.28 -2.02
N -1.32 0.83 0.29
C 0.57 -0.22 -0.51
N -0.31 0.78 -0.58
C -2.54 -0.09 2.18
C 0.48 -1.18 0.52
F -3.16 -1.27 2.19
F -3.42 0.84 1.87

Harmonic vibrations (cm^-1): 18, 29, 53, 120, 121, 134, 148, 202, 259, 272, 292, 331, 399, 448, 461, 507, 547, 584, 601, 633, 677, 708, 759, 828, 877, 971, 1044, 1060, 1095, 1167, 1202, 1212, 1256, 1301, 1359, 1404, 1453, 1470, 1476, 1534, 1560, 1773, 3056, 3131, 3176
Zero-point energy: 2.586 eV
Entropy at 298.15 K (vibrations below 60 cm^-1 counted as 60): 483.8 J/(mol K)
Rotational constants (GHz): 0.814, 0.330, 0.249

CO[C@H]1C=C[C@H](C2CC2)C=C1, C10H14O

25
CO[C@H]1C=C[C@H](C2CC2)C=C1
H 1.94 -0.70 -0.87
C -0.37 0.28 -2.07
C 0.87 -1.47 0.76
H 0.13 0.67 3.21
H 1.67 -0.13 2.84
H 1.61 -2.23 0.97
O 0.04 -1.40 3.03
H 0.58 1.42 -0.57
C 1.05 -0.62 -0.25
H -1.86 1.25 0.09
H -0.90 -0.64 -2.27
H 0.57 0.25 -4.08
C 0.50 0.82 -3.17
H -0.77 2.45 -2.34
C 0.73 -0.22 3.39
H 1.40 1.33 -2.87
C -0.81 1.49 -2.84
H -0.84 -2.42 1.58
C -1.11 0.49 0.29
C 0.07 0.45 -0.63
C -0.33 -1.46 1.65
H -1.62 1.38 -3.54
H -2.18 -0.29 1.93
H 0.95 -0.31 4.45
C -1.30 -0.37 1.30

Harmonic vibrations (cm^-1): 36, 83, 89, 138, 141, 205, 275, 307, 323, 437, 438, 485, 507, 573, 662, 728, 761, 782, 834, 874, 899, 925, 934, 941, 974, 997, 1011, 1024, 1040, 1049, 1076, 1126, 1126, 1140, 1166, 1178, 1187, 1202, 1211, 1222, 1225, 1282, 1348, 1365, 1376, 1407, 1414, 1444, 1473, 1474, 1496, 1516, 1521, 1684, 1727, 2976, 3012, 3039, 3072, 3140, 3140, 3144, 3151, 3152, 3160, 3174, 3176, 3227, 3240
Zero-point energy: 5.930 eV
Entropy at 298.15 K (vibrations below 60 cm^-1 counted as 60): 425.7 J/(mol K)
Rotational constants (GHz): 2.970, 0.595, 0.555

NCC/C(O)=C/Cc1ccccc1, C11H15NO

28
NCC/C(O)=C/Cc1ccccc1
C 1.73 1.17 -0.21
H 0.88 -1.66 -0.58
H -2.75 -0.07 -0.55
H -2.69 -2.52 -1.73
C 3.12 1.29 -0.29
C -1.68 -2.08 0.12
O -1.83 0.25 -0.57
H 1.27 2.82 2.72
C 0.27 -0.79 -0.75
C 0.94 0.45 -1.28
H -0.96 -2.90 0.11
C 3.18 2.50 1.79
H -3.24 -3.49 -0.36
C 1.79 2.39 1.88
H -4.74 -1.62 -1.14
H 3.64 0.86 -1.14
H 0.18 1.12 -1.68
H 0.00 1.64 0.96
H -4.38 -1.56 0.45
C 1.08 1.73 0.89
H 1.61 0.19 -2.10
H 4.91 2.03 0.62
H -1.97 -1.91 1.16
C 3.84 1.95 0.70
N -3.98 -1.48 -0.48
C -1.02 -0.85 -0.43
H 3.73 3.02 2.56
C -2.93 -2.49 -0.67

Harmonic vibrations (cm^-1): 22, 29, 55, 75, 160, 173, 222, 264, 281, 325, 356, 401, 411, 465, 500, 557, 602, 628, 654, 711, 759, 768, 801, 816, 845, 861, 874, 905, 927, 973, 978, 988, 1003, 1018, 1026, 1050, 1063, 1096, 1104, 1155, 1169, 1180, 1199, 1227, 1246, 1270, 1315, 1326, 1340, 1365, 1382, 1393, 1418, 1457, 1474, 1485, 1489, 1519, 1531, 1632, 1652, 1656, 1758, 3010, 3021, 3043, 3090, 3095, 3106, 3166, 3171, 3182, 3184, 3191, 3203, 3499, 3509, 3592
Zero-point energy: 6.599 eV
Entropy at 298.15 K (vibrations below 60 cm^-1 counted as 60): 465.7 J/(mol K)
Rotational constants (GHz): 2.283, 0.322, 0.305

CCc1cscc1S(C)(=O)=O, C7H10O2S2

21
CCc1cscc1S(C)(=O)=O
O -1.30 -2.75 0.70
H 2.72 1.66 1.32
H 0.77 -3.26 -1.19
H -1.03 3.02 -0.52
C -2.38 -0.17 0.03
S -2.86 1.44 -0.26
S -0.27 -1.84 0.31
C 0.27 -2.30 -1.31
H 1.16 2.39 1.71
C -1.24 1.98 -0.34
H -0.59 -2.39 -1.95
H 1.40 2.03 -0.76
C 1.64 1.49 1.32
H 1.42 0.66 1.98
C 1.15 1.20 -0.10
C -1.01 -0.27 0.07
H 0.97 -1.55 -1.68
C -0.33 0.97 -0.15
O 0.90 -1.67 1.13
H 1.68 0.32 -0.48
H -3.09 -0.97 0.17

Harmonic vibrations (cm^-1): 57, 99, 115, 139, 157, 208, 221, 273, 288, 295, 345, 376, 444, 476, 526, 555, 567, 684, 717, 754, 785, 793, 836, 881, 890, 960, 975, 981, 1064, 1084, 1097, 1179, 1189, 1202, 1288, 1349, 1355, 1374, 1413, 1423, 1451, 1459, 1462, 1493, 1504, 1517, 1563, 3044, 3054, 3060, 3099, 3121, 3144, 3165, 3176, 3238, 3260
Zero-point energy: 4.415 eV
Entropy at 298.15 K (vibrations below 60 cm^-1 counted as 60): 442.1 J/(mol K)
Rotational constants (GHz): 1.144, 0.761, 0.531